**Geometry and vibrations (computed, isolated molecules, Å, at the energy minimum)**

O=C(N[C@@H]1CCCS1)N1CCCC[C@H]2CCN[C@@]21C(F)F, C14H23F2N3OS:

Vibrational wavenumbers, cm⁻¹: 22, 40, 54, 72, 83, 95, 116, 144, 152, 182, 184, 200, 225, 246, 268, 274, 298, 318, 363, 375, 383, 420, 425, 429, 447, 488, 499, 526, 559, 591, 618, 635, 660, 690, 698, 748, 778, 783, 826, 841, 849, 866, 867, 896, 904, 907, 945, 956, 976, 981, 1011, 1024, 1036, 1041, 1058, 1072, 1083, 1094, 1100, 1114, 1119, 1146, 1152, 1158, 1163, 1186, 1204, 1212, 1219, 1226, 1252, 1264, 1266, 1280, 1290, 1296, 1308, 1313, 1340, 1353, 1355, 1358, 1374, 1378, 1383, 1395, 1401, 1404, 1406, 1408, 1424, 1454, 1485, 1486, 1488, 1492, 1506, 1507, 1511, 1512, 1545, 1551, 1696, 3012, 3027, 3038, 3041, 3042, 3053, 3057, 3065, 3069, 3071, 3074, 3081, 3096, 3098, 3107, 3113, 3123, 3130, 3132, 3144, 3160, 3568, 3632
Zero-point energy: 236.9 kcal/mol
Entropy at 298.15 K (vibrations below 60 cm^-1 counted as 60): 597.9 J/(mol K)
Rotational constants (GHz): 0.580, 0.162, 0.150

44
O=C(N[C@@H]1CCCS1)N1CCCC[C@H]2CCN[C@@]21C(F)F C14H23F2N3OS
O 1.25 0.18 -1.61
C 0.19 -0.08 -1.05
N -0.89 -0.53 -1.79
C -0.64 -0.85 -3.20
C -0.73 0.39 -4.08
C -2.22 0.67 -4.27
C -2.85 -0.65 -4.70
S -1.96 -1.96 -3.78
N 0.02 0.06 0.30
C -1.28 -0.10 0.95
C -1.38 -1.29 1.90
C -0.91 -0.99 3.32
C 0.55 -0.56 3.46
C 0.91 0.63 2.58
C 2.11 1.45 3.05
C 2.69 2.10 1.78
N 1.81 1.63 0.71
C 1.22 0.36 1.09
C 2.21 -0.81 0.87
F 1.61 -2.02 1.03
F 3.22 -0.76 1.78
H -1.57 -1.11 -1.35
H 0.32 -1.35 -3.30
H -0.26 0.17 -5.04
H -0.19 1.21 -3.61
H -2.65 0.99 -3.32
H -2.40 1.45 -5.01
H -2.71 -0.83 -5.77
H -3.91 -0.71 -4.47
H -2.03 -0.18 0.17
H -1.53 0.82 1.48
H -0.82 -2.13 1.49
H -2.43 -1.59 1.95
H -1.55 -0.19 3.72
H -1.09 -1.86 3.95
H 1.21 -1.39 3.27
H 0.72 -0.26 4.50
H 0.06 1.32 2.56
H 1.79 2.19 3.78
H 2.85 0.81 3.53
H 2.66 3.19 1.82
H 3.73 1.79 1.64
H 2.23 1.58 -0.21
H 2.65 -0.78 -0.12

O=C(N[C@@H]1CCCSC1)[C@]1(Cl)C[C@H](Oc2ncccn2)C1, C14H18ClN3O2S:

Vibrational wavenumbers, cm⁻¹: 11, 19, 34, 49, 60, 68, 77, 118, 159, 187, 190, 206, 212, 248, 289, 304, 326, 346, 354, 387, 407, 417, 423, 449, 458, 496, 508, 542, 564, 636, 654, 691, 704, 747, 754, 793, 807, 818, 824, 838, 847, 857, 888, 905, 951, 956, 966, 1003, 1005, 1008, 1026, 1036, 1046, 1073, 1085, 1094, 1104, 1113, 1119, 1122, 1137, 1143, 1178, 1226, 1231, 1232, 1235, 1243, 1267, 1279, 1285, 1290, 1305, 1315, 1325, 1346, 1370, 1386, 1388, 1394, 1405, 1458, 1466, 1468, 1471, 1475, 1487, 1489, 1500, 1556, 1612, 1634, 1723, 3006, 3031, 3035, 3037, 3068, 3079, 3083, 3086, 3088, 3109, 3109, 3121, 3163, 3169, 3177, 3181, 3229, 3622
Zero-point energy: 197.4 kcal/mol
Entropy at 298.15 K (vibrations below 60 cm^-1 counted as 60): 605.7 J/(mol K)
Rotational constants (GHz): 0.743, 0.089, 0.085

39
O=C(N[C@@H]1CCCSC1)[C@]1(Cl)C[C@H](Oc2ncccn2)C1 C14H18ClN3O2S
O -0.68 1.19 0.45
C 0.12 0.67 -0.32
N 0.38 1.17 -1.54
C -0.23 2.40 -2.01
C -0.13 2.45 -3.53
C -0.80 3.69 -4.12
C -0.18 4.98 -3.59
S -0.36 5.15 -1.81
C 0.43 3.60 -1.34
C 0.83 -0.59 0.13
Cl 1.99 -1.23 -1.08
C -0.07 -1.72 0.68
C 0.95 -1.92 1.81
O 0.46 -2.05 3.13
C -0.10 -3.23 3.45
N -0.52 -3.29 4.72
C -1.08 -4.44 5.07
C -1.21 -5.52 4.20
C -0.73 -5.32 2.92
N -0.17 -4.17 2.52
C 1.49 -0.52 1.53
H 1.08 0.71 -2.10
H -1.28 2.38 -1.70
H -0.59 1.55 -3.94
H 0.93 2.44 -3.81
H -1.86 3.69 -3.88
H -0.70 3.67 -5.20
H 0.88 5.04 -3.85
H -0.67 5.85 -4.03
H 1.49 3.63 -1.61
H 0.34 3.52 -0.26
H -0.98 -1.27 1.07
H -0.29 -2.56 0.02
H 1.65 -2.72 1.59
H -1.43 -4.51 6.09
H -1.67 -6.45 4.50
H -0.79 -6.10 2.16
H 2.57 -0.36 1.56
H 0.95 0.21 2.13